## Computed tautomers (isolated molecules, 298.15 K, from a machine-learned potential, ±2 kJ/mol)

{"tautomer_a": "COC(=O)COC(O)C(=N)S", "tautomer_b": "COC(=O)COC(=O)C(N)S", "delta_h_a_to_b_kj_per_mol": -55.3, "delta_g_a_to_b_kj_per_mol": -57.5}
{"tautomer_a": "COC(O)=COC(O)=C(N)S", "tautomer_b": "COC(=O)COC(=O)C(N)S", "delta_h_a_to_b_kj_per_mol": -205.2, "delta_g_a_to_b_kj_per_mol": -204.7}
{"tautomer_a": "COC(O)=COC(=O)C(N)S", "tautomer_b": "COC(=O)COC(=O)C(N)S", "delta_h_a_to_b_kj_per_mol": -110.4, "delta_g_a_to_b_kj_per_mol": -110.8}
{"tautomer_a": "COC(=O)COC(O)=C(N)S", "tautomer_b": "COC(=O)COC(=O)C(N)S", "delta_h_a_to_b_kj_per_mol": -92.2, "delta_g_a_to_b_kj_per_mol": -93.0}
{"tautomer_a": "NC1=CNC(=Cc2ccccc2)C=N1", "tautomer_b": "Nc1cnc(Cc2ccccc2)cn1", "delta_h_a_to_b_kj_per_mol": -95.2, "delta_g_a_to_b_kj_per_mol": -93.5}
{"tautomer_a": "N=c1cnc(Cc2ccccc2)c[nH]1", "tautomer_b": "Nc1cnc(Cc2ccccc2)cn1", "delta_h_a_to_b_kj_per_mol": -57.5, "delta_g_a_to_b_kj_per_mol": -57.2}
{"tautomer_a": "N=C1CN=C(Cc2ccccc2)C=N1", "tautomer_b": "Nc1cnc(Cc2ccccc2)cn1", "delta_h_a_to_b_kj_per_mol": -106.3, "delta_g_a_to_b_kj_per_mol": -105.4}
{"tautomer_a": "N=C1CNC(=Cc2ccccc2)C=N1", "tautomer_b": "Nc1cnc(Cc2ccccc2)cn1", "delta_h_a_to_b_kj_per_mol": -98.4, "delta_g_a_to_b_kj_per_mol": -99.2}